Calculated positions (Å), a relaxed molecule. Atoms in the order of the SMILES, hydrogens last

16
C3H8N2O2S
C 1.845 -1.190 1.956
N 1.717 -0.326 0.789
N 0.705 -0.579 0.118
C 0.570 0.323 -1.017
S -0.912 1.307 -0.822
C -2.204 0.108 -0.808
O -0.859 1.924 0.468
O -1.029 2.103 -2.007
H 1.058 -1.941 1.992
H 1.809 -0.549 2.834
H 2.830 -1.653 1.922
H 1.390 1.040 -1.091
H 0.459 -0.252 -1.935
H -2.258 -0.371 -1.781
H -2.003 -0.607 -0.016
H -3.117 0.663 -0.605

Bonds of each atom but hydrogen, with their lengths:
C1: N2 1.458, H9 1.088, H10 1.088, H11 1.089
N2: C1 1.458, N3 1.240
N3: N2 1.240, C4 1.456
C4: N3 1.456, S5 1.790, H12 1.092, H13 1.089
S5: C4 1.790, C6 1.763, O7 1.431, O8 1.432
C6: S5 1.763, H14 1.086, H15 1.086, H16 1.088
O7: S5 1.431
O8: S5 1.432

Double bonds: N2=N3, S5=O7, S5=O8

SMILES: C/N=N/CS(C)(=O)=O